Calculated electron affinities of radicals (isolated molecules, 298.15 K, ±0.02 eV):

radical: anion, electron affinity (eV)
O=C[C](Cl)Cc1ccc(Cl)cc1: O=C[C-](Cl)Cc1ccc(Cl)cc1, 2.307
O=C[C]([SiH3])Cc1ccco1: O=C[C-]([SiH3])Cc1ccco1, 2.517